## Computed bonds broken and formed (gas phase, 298.15 K, bond dissociation enthalpies in kJ/mol, from a machine-learned potential, ±2 kJ/mol)

CN(C)C(=O)CO + chloromethane (CCl) → trimethylamine (CN(C)C) + O=C(Cl)CO; broken N-C in CN(C)C(=O)CO 393, C-Cl in chloromethane (CCl) 350; formed N-C in trimethylamine (CN(C)C) 330, C-Cl in O=C(Cl)CO 355; ΔH 743 - 685 = 58 kJ/mol